Calculated reaction enthalpies from bond strengths (gas phase, 298.15 K, bond dissociation enthalpies in kJ/mol, from a machine-learned potential, ±2 kJ/mol)

CCC=CCC=O + OO -> CO + O=CCC=CCO: ΔH -193.2 kJ/mol
  broken: C-C in CCC=CCC=O 314.3, O-O in OO 209.5
  formed: C-O in CO 384.1, C-O in O=CCC=CCO 332.9